A distorted molecule: calculated positions (Å) and forces (eV/Å, ±0.009); atoms in the order of the SMILES, hydrogens last

## CC(=O)O/C=C/[C@@H](C=O)c1cccs1

Energy above the relaxed shape: 3.656 eV

Positions:
C1 -0.769 3.608 2.803
C2 -0.865 2.220 2.053
O3 -1.737 1.313 2.340
O4 0.055 2.137 0.946
C5 0.051 1.035 0.012
C6 0.868 0.873 -0.781
C7 0.933 -0.228 -1.691
C8 2.370 -0.724 -1.769
O9 3.355 -0.315 -1.198
C10 0.024 -1.339 -1.309
C11 0.287 -2.322 -0.243
C12 -0.801 -3.252 -0.188
C13 -1.720 -3.024 -1.100
S14 -1.361 -1.773 -2.172
H15 -1.090 4.309 2.064
H16 -1.473 3.519 3.564
H17 0.244 3.705 2.913
H18 -0.652 0.267 0.474
H19 1.616 1.663 -0.971
H20 0.620 0.092 -2.730
H21 2.524 -1.741 -2.518
H22 1.107 -2.349 0.351
H23 -0.787 -4.061 0.576
H24 -2.649 -3.723 -1.356

Forces:
C1 -1.103 -3.134 -3.553
C2 -2.896 -3.160 -0.549
O3 4.206 3.866 -1.476
O4 -0.992 0.576 1.054
C5 -13.171 1.150 15.590
C6 11.758 1.140 -10.942
C7 0.051 -1.189 -1.845
C8 1.537 -3.110 -2.033
O9 -1.292 0.188 -0.198
C10 1.712 -3.016 2.429
C11 -3.760 1.969 -4.180
C12 2.891 -0.578 2.858
C13 -4.586 -2.491 -2.590
S14 -0.282 0.611 -0.072
H15 -0.253 0.669 -0.384
H16 -0.437 0.190 1.715
H17 2.276 0.756 1.317
H18 0.581 0.997 -1.383
H19 -0.306 -0.379 0.203
H20 0.606 -0.171 0.806
H21 -0.639 2.444 1.685
H22 2.278 0.182 1.669
H23 -0.340 0.664 -0.863
H24 2.165 1.825 0.743